# Computed conformers (isolated molecules, atoms numbered as in the SMILES, hydrogens last, from a machine-learned potential, ±0.4 kJ/mol)

## NC[C@@]1(S)[C@@H](Br)[C@H]1OCCS(=O)(=O)CCCO

| conformer | shape | relative energy (kJ/mol) |
| --- | --- | --- |
| 1 | H18-N1-C2-C3 44°; N1-C2-C3-S4 -62°; C2-C3-S4-H22 -66°; C5-C7-O8-C9 161°; C7-O8-C9-C10 -178° | 0.00 |
| 2 | H18-N1-C2-C3 60°; N1-C2-C3-S4 -65°; C2-C3-S4-H22 79°; C5-C7-O8-C9 -89°; C7-O8-C9-C10 178° | 4.42 |
| 3 | H18-N1-C2-C3 -154°; N1-C2-C3-S4 67°; C2-C3-S4-H22 86°; C5-C7-O8-C9 -90°; C7-O8-C9-C10 180° | 5.85 |
| 4 | H18-N1-C2-C3 -164°; N1-C2-C3-S4 67°; C2-C3-S4-H22 -51°; C5-C7-O8-C9 -85°; C7-O8-C9-C10 -178° | 6.92 |
| 5 | H18-N1-C2-C3 -61°; N1-C2-C3-S4 65°; C2-C3-S4-H22 -77°; C5-C7-O8-C9 -86°; C7-O8-C9-C10 168°; hydrogen bond O17-H···O13 1.93 Å | 7.42 |

## NCC1(SC[C@H]2CCC[C@H](C(=O)Nc3ncc[nH]3)SC2)OCCO1

| conformer | shape | relative energy (kJ/mol) |
| --- | --- | --- |
| 1 | H25-N1-C2-C3 -58°; N1-C2-C3-S4 -174°; C2-C3-S4-C5 -51°; C3-S4-C5-C6 -61°; S4-C5-C6-C7 -179°; hydrogen bond N18-H···O12 2.05 Å | 0.00 |
| 2 | H25-N1-C2-C3 57°; N1-C2-C3-S4 58°; C2-C3-S4-C5 -95°; C3-S4-C5-C6 169°; S4-C5-C6-C7 173°; hydrogen bond N18-H···O12 2.05 Å | 9.00 |
| 3 | H25-N1-C2-C3 -169°; N1-C2-C3-S4 -175°; C2-C3-S4-C5 85°; C3-S4-C5-C6 91°; S4-C5-C6-C7 67°; hydrogen bond N18-H···O12 2.05 Å | 9.95 |
| 4 | H25-N1-C2-C3 -58°; N1-C2-C3-S4 -175°; C2-C3-S4-C5 -176°; C3-S4-C5-C6 -175°; S4-C5-C6-C7 176°; hydrogen bond N18-H···O12 2.05 Å | 11.81 |
| 5 | H25-N1-C2-C3 -167°; N1-C2-C3-S4 -174°; C2-C3-S4-C5 -178°; C3-S4-C5-C6 -86°; S4-C5-C6-C7 170°; hydrogen bond N18-H···O12 2.06 Å | 13.80 |

## NC[C@]1(Sc2cccc(NC(=O)Nc3nnn[nH]3)c2)CCO1

| conformer | shape | relative energy (kJ/mol) |
| --- | --- | --- |
| 1 | H23-N1-C2-C3 155°; N1-C2-C3-S4 69°; C2-C3-S4-C5 -60°; C3-S4-C5-C6 129°; C8-C9-N10-C11 -127°; hydrogen bond N13-H···N1 1.93 Å; hydrogen bond N18-H···O12 2.08 Å | 0.00 |
| 2 | H23-N1-C2-C3 71°; N1-C2-C3-S4 -176°; C2-C3-S4-C5 -179°; C3-S4-C5-C6 111°; C8-C9-N10-C11 10°; hydrogen bond N18-H···O12 2.12 Å | 12.96 |
| 3 | H23-N1-C2-C3 63°; N1-C2-C3-S4 -68°; C2-C3-S4-C5 176°; C3-S4-C5-C6 -76°; C8-C9-N10-C11 155°; hydrogen bond N18-H···O12 2.13 Å | 18.21 |
| 4 | H23-N1-C2-C3 65°; N1-C2-C3-S4 -67°; C2-C3-S4-C5 179°; C3-S4-C5-C6 -71°; C8-C9-N10-C11 2°; hydrogen bond N18-H···O12 2.13 Å | 18.27 |
| 5 | H23-N1-C2-C3 61°; N1-C2-C3-S4 59°; C2-C3-S4-C5 55°; C3-S4-C5-C6 65°; C8-C9-N10-C11 174°; hydrogen bond N18-H···O12 2.13 Å | 21.71 |

## NC[C@]1([N+](=O)[O-])CCO[C@H]1SC(=O)O

| conformer | shape | relative energy (kJ/mol) |
| --- | --- | --- |
| 1 | H15-N1-C2-C3 94°; N1-C2-C3-N4 -178°; C2-C3-N4-O5 166°; O9-C10-S11-C12 -138°; C10-S11-C12-O13 -6° | 0.00 |
| 2 | H15-N1-C2-C3 -82°; N1-C2-C3-N4 64°; C2-C3-N4-O5 -164°; O9-C10-S11-C12 -127°; C10-S11-C12-O13 -4° | 1.66 |
| 3 | H15-N1-C2-C3 -85°; N1-C2-C3-N4 60°; C2-C3-N4-O5 33°; O9-C10-S11-C12 -84°; C10-S11-C12-O13 -7° | 2.95 |
| 4 | H15-N1-C2-C3 -67°; N1-C2-C3-N4 61°; C2-C3-N4-O5 -153°; O9-C10-S11-C12 -151°; C10-S11-C12-O13 0° | 3.74 |

## NC[C@]1([N+](=O)[O-])CCO[C@@H]1SC(=O)O

| conformer | shape | relative energy (kJ/mol) |
| --- | --- | --- |
| 1 | H15-N1-C2-C3 -83°; N1-C2-C3-N4 55°; C2-C3-N4-O5 45°; O9-C10-S11-C12 82°; C10-S11-C12-O13 7° | 0.00 |
| 2 | H15-N1-C2-C3 -85°; N1-C2-C3-N4 56°; C2-C3-N4-O5 -135°; O9-C10-S11-C12 147°; C10-S11-C12-O13 2° | 0.42 |
| 3 | H15-N1-C2-C3 55°; N1-C2-C3-N4 57°; C2-C3-N4-O5 -117°; O9-C10-S11-C12 150°; C10-S11-C12-O13 2° | 1.39 |
| 4 | H15-N1-C2-C3 84°; N1-C2-C3-N4 60°; C2-C3-N4-O5 58°; O9-C10-S11-C12 152°; C10-S11-C12-O13 3° | 2.91 |
| 5 | H15-N1-C2-C3 -66°; N1-C2-C3-N4 58°; C2-C3-N4-O5 63°; O9-C10-S11-C12 -58°; C10-S11-C12-O13 -10° | 7.43 |

## NC[C@]1([N+](=O)[O-])NCOC[C@H]1N

| conformer | shape | relative energy (kJ/mol) |
| --- | --- | --- |
| 1 | H13-N1-C2-C3 -73°; N1-C2-C3-N4 57°; C2-C3-N4-O5 53°; C10-C11-N12-H23 180°; C2 on C3 axial; N4 on C3 equatorial; N12 on C11 axial | 0.00 |
| 2 | H13-N1-C2-C3 -49°; N1-C2-C3-N4 -174°; C2-C3-N4-O5 -79°; C10-C11-N12-H23 -63°; C2 on C3 equatorial; N4 on C3 axial; N12 on C11 equatorial; hydrogen bond N12-H···O6 2.16 Å | 0.71 |
| 3 | H13-N1-C2-C3 -73°; N1-C2-C3-N4 57°; C2-C3-N4-O5 -123°; C10-C11-N12-H23 27°; C2 on C3 axial; N4 on C3 equatorial; N12 on C11 axial | 3.39 |
| 4 | H13-N1-C2-C3 -51°; N1-C2-C3-N4 -174°; C2-C3-N4-O5 88°; C10-C11-N12-H23 -64°; hydrogen bond N12-H···O5 2.25 Å | 7.49 |
| 5 | H13-N1-C2-C3 84°; N1-C2-C3-N4 170°; C2-C3-N4-O5 -175°; C10-C11-N12-H23 -176°; hydrogen bond N7-H···N1 2.18 Å | 7.83 |